Isomers of C5H8BFO2S, calculated (gas phase, 298.15 K, ±0.2 kcal/mol)

isomer: enthalpy above the lowest of these (kcal/mol)
C=C[C@@H](S/C=C/F)B(O)O: 0.3
C=C[C@@H](S/C=C\F)B(O)O: 0.0